Conformers, calculated (gas phase, atoms numbered as in the SMILES, hydrogens last, ±0.1 kcal/mol)

C#CCCC(=O)O[C@H](C)CB(O)O:

| conformer | shape | ΔE (kcal/mol) |
| --- | --- | --- |
| 1 | C2-C3-C4-C5 66°; C3-C4-C5-O6 84°; C4-C5-O7-C8 176°; C5-O7-C8-C9 -77°; O7-C8-C10-B11 59° | 0.00 |
| 2 | C2-C3-C4-C5 61°; C3-C4-C5-O6 -151°; C4-C5-O7-C8 171°; C5-O7-C8-C9 -75°; O7-C8-C10-B11 -67° | 0.76 |
| 3 | C2-C3-C4-C5 67°; C3-C4-C5-O6 84°; C4-C5-O7-C8 175°; C5-O7-C8-C9 -76°; O7-C8-C10-B11 59° | 2.44 |

CC(=O)CNC(=O)[C@H](C)CC1CC1:

| conformer | shape | ΔE (kcal/mol) |
| --- | --- | --- |
| 1 | C1-C2-C4-N5 179°; C2-C4-N5-C6 144°; C4-N5-C6-O7 12°; N5-C6-C8-C9 -137°; C6-C8-C10-C11 -58° | 0.00 |
| 2 | C1-C2-C4-N5 -178°; C2-C4-N5-C6 153°; C4-N5-C6-O7 9°; N5-C6-C8-C9 -133°; C6-C8-C10-C11 -58° | 0.01 |
| 3 | C1-C2-C4-N5 -176°; C2-C4-N5-C6 179°; C4-N5-C6-O7 0°; N5-C6-C8-C9 -124°; C6-C8-C10-C11 -175° | 0.98 |
| 4 | C1-C2-C4-N5 176°; C2-C4-N5-C6 175°; C4-N5-C6-O7 3°; N5-C6-C8-C9 -132°; C6-C8-C10-C11 -173° | 1.00 |
| 5 | C1-C2-C4-N5 179°; C2-C4-N5-C6 173°; C4-N5-C6-O7 3°; N5-C6-C8-C9 66°; C6-C8-C10-C11 -57° | 1.74 |